Geometry (computed, gas phase, Å, at the energy minimum):

C1CC[C@@H]2CC[C@@H]3CCC[C@@]23COC1, C13H22O

Rotational constants (GHz): 1.082, 0.615, 0.501

36
C13H22O
H -0.876 0.614 -2.126
H 1.705 1.802 -1.908
H 1.069 -1.040 -3.771
C 0.522 -1.973 -1.947
C 0.248 -0.961 -3.051
H 0.132 1.137 -3.447
C 1.785 1.316 0.895
C 0.640 1.202 -0.162
H 0.110 2.160 -0.207
H -0.919 -1.109 3.005
H 1.497 1.355 3.088
H -2.214 -0.279 -0.568
H -2.699 -1.330 1.502
C 0.119 -1.251 0.324
H 1.550 -1.885 -1.584
C 1.182 0.909 -1.559
H 2.093 2.354 1.013
H -1.650 0.371 3.591
H -0.604 1.706 1.929
C -2.423 -0.284 1.625
H 1.210 -1.322 0.348
C 0.109 0.486 -2.573
H -0.264 -1.852 1.149
C -0.246 0.668 1.949
O -0.376 -1.864 -0.859
H -2.144 1.327 0.167
H 1.953 0.138 -1.488
C -0.339 0.207 0.487
C -1.855 0.281 0.292
H 0.412 -2.981 -2.353
H 2.664 0.766 0.557
C -1.299 -0.136 2.694
C 1.244 0.734 2.230
H 1.650 -0.262 2.417
H -3.326 0.248 1.919
H -0.661 -1.251 -3.579

C1CC[C@@H]2CC[C@@H]3CCC[C@]23COC1, C13H22O

Rotational constants (GHz): 1.160, 0.566, 0.473

36
C13H22O
H -1.312 -2.124 0.664
H -2.199 0.084 -0.643
C -0.829 1.742 2.659
H 0.201 -0.142 2.942
C 0.839 0.542 0.013
H 0.846 2.666 -0.249
H 2.749 -1.331 -0.562
H -0.763 2.008 -0.095
C -0.821 0.231 2.821
O -1.463 -0.425 1.739
H -0.001 -2.793 -2.900
H 1.328 0.921 -2.056
H 0.165 -1.683 1.525
H 0.751 -2.584 -0.659
H 2.714 1.086 -0.982
H -0.733 2.180 3.656
H 2.520 -1.246 -2.307
H -1.376 -0.031 3.725
C 0.683 -1.621 -1.170
C -0.145 -0.605 -0.313
H -2.020 -2.210 -1.591
C -0.097 -1.790 -2.485
H 1.417 0.229 0.892
H -1.818 2.025 2.288
H 0.292 -1.089 -3.229
C 0.254 2.347 1.771
H 1.236 2.122 2.199
C 0.251 1.931 0.299
C 1.812 0.504 -1.167
C -1.529 -1.400 -2.135
H -1.037 0.663 -1.835
C -1.319 -0.196 -1.221
H -2.140 -1.173 -3.008
H 0.145 3.433 1.820
C -0.673 -1.283 0.942
C 2.071 -0.989 -1.347

C1CC[C@@H]2CC[C@H]3CCC[C@@]23COC1, C13H22O

Rotational constants (GHz): 1.140, 0.580, 0.470

36
C13H22O
O -0.070 0.933 -2.004
H -2.134 -1.223 1.060
H -0.888 2.075 -0.557
H -1.562 -0.335 -2.640
H -1.193 -1.738 -1.143
H -0.248 -3.000 -0.421
H 2.127 0.354 1.019
C 0.369 1.976 2.350
H 0.939 1.487 3.145
H -0.166 -1.981 -3.639
H -1.816 -0.097 3.245
C 0.047 0.423 0.430
H -0.669 0.507 -3.897
H 1.430 -2.661 -1.945
H 0.894 -1.448 1.035
H -1.724 0.549 -0.817
H 1.622 -1.023 -1.373
H 1.881 1.134 -0.546
C -0.211 -1.949 -0.713
C -0.563 -0.008 -2.940
C -1.170 -1.357 1.561
H 1.222 -0.910 -3.719
C -0.958 -0.258 2.592
H -1.157 -2.364 1.980
C 0.374 -1.198 -3.097
C 1.315 2.339 1.204
H -0.125 2.841 2.790
H -1.551 1.476 1.475
C 0.890 -1.731 -1.763
H 0.857 3.088 0.555
C 1.466 1.016 0.454
C -0.732 1.011 -0.754
H 2.266 2.745 1.548
C -0.039 -1.125 0.557
C -0.619 0.968 1.742
H -0.105 -0.515 3.226

C1CC[C@@H]2CC[C@H]3CCC[C@]23COC1, C13H22O

Rotational constants (GHz): 1.021, 0.629, 0.544

36
C13H22O
H -0.407 -0.639 1.650
C 0.061 0.725 -1.484
H 3.290 -0.039 -2.027
H 0.718 -2.276 -0.127
H -3.188 -2.016 -0.159
C -2.408 -1.254 -0.146
H -2.108 1.475 -0.316
H 3.484 -0.184 1.249
H 1.534 1.189 -3.044
C -2.205 1.221 0.740
H 2.318 -1.509 1.175
H -0.397 2.337 1.111
O -1.218 -1.954 0.185
C -0.857 1.402 1.446
C 1.459 0.346 1.943
C 2.442 -0.432 1.048
H -2.905 1.948 1.157
H 1.413 -0.025 2.967
C 0.417 -0.116 -0.245
H -0.161 -1.758 -1.568
C -0.033 -1.576 -0.495
H -0.933 0.542 -1.885
C -2.842 -0.171 0.849
C 1.162 0.313 -2.514
H 2.101 1.135 -0.278
C 0.088 0.236 1.231
H 0.134 1.789 -1.254
H 0.755 -0.359 -3.269
H 2.272 -1.460 -1.828
H -2.732 -0.570 1.860
C 2.304 -0.376 -1.710
H -1.027 1.512 2.521
C 1.944 0.047 -0.301
H -2.340 -0.840 -1.157
H -3.917 -0.052 0.686
H 1.779 1.391 1.988

C1CC[C@@H]2CC[C@@H]3CCC[C@@H]3CC[C@H]2C1, C15H26

Rotational constants (GHz): 1.360, 0.338, 0.297

41
C15H26
H 0.929 0.120 1.296
C -0.336 0.863 -2.064
C 1.591 -1.751 3.109
C -1.810 2.780 -1.680
H -2.334 0.716 -1.211
H 1.217 0.363 -0.676
H -0.837 0.363 -2.901
H -0.489 -2.504 0.792
H -0.718 4.042 -3.106
H -2.875 2.893 -1.882
C 0.656 -0.124 -1.477
H 2.835 -3.282 2.229
C -1.137 1.481 0.377
C -0.040 -1.394 -0.964
H 0.225 -2.249 -1.589
C -1.207 0.225 1.265
H -0.568 -1.797 3.099
H 2.375 -0.995 3.000
C 1.833 -2.870 2.102
H -1.547 3.531 -0.932
H -1.119 -1.269 -1.077
H -2.004 -0.437 0.909
H 0.901 2.620 -1.861
H 2.402 -1.644 0.420
C 1.632 -2.382 0.672
H 0.114 -0.254 3.592
H 1.393 -0.375 -2.242
C 0.284 2.139 -2.627
H 0.915 1.952 -3.495
C 0.253 -1.751 0.492
C -0.943 2.991 -2.925
H 1.128 -3.684 2.297
C 0.092 -0.570 1.457
H -0.162 1.964 0.506
C -1.464 1.370 -1.120
H 1.665 -2.137 4.127
H -1.443 2.601 -3.814
C 0.237 -1.084 2.891
H -1.526 0.561 2.255
H -1.865 2.190 0.781
H 1.749 -3.213 -0.028

C1CC[C@H]2CC[C@@H]3CCC[C@@H]3CC[C@H]2C1, C15H26

Rotational constants (GHz): 1.362, 0.348, 0.315

41
C15H26
H 3.893 0.438 1.189
H -1.234 2.358 1.501
H 0.857 -0.684 -1.427
H -0.112 1.549 -1.038
H -0.742 0.090 -2.790
H -2.668 0.045 -0.440
C 1.473 -0.643 0.642
H 1.944 1.134 -0.453
C -1.646 0.072 -0.840
H -1.081 -1.165 0.820
C 1.816 0.852 0.595
C -1.017 1.408 -0.440
H -2.638 -2.459 -0.418
H -3.427 -1.330 -2.529
C -2.386 -1.288 -2.862
C 0.815 1.791 1.299
H 3.296 1.815 3.459
H -0.618 -2.504 -2.701
H 1.050 2.799 0.941
C -1.640 -2.496 -2.309
H 2.675 0.188 3.264
C 3.097 1.160 1.378
H 0.521 1.026 3.311
H 1.022 -0.903 1.605
H -2.111 -3.423 -2.638
H -0.966 0.644 1.589
C -1.607 -2.433 -0.788
C 1.194 1.711 2.792
H -2.400 -1.307 -3.952
C -0.666 1.543 1.048
H 1.086 2.681 3.275
H -1.697 2.205 -0.747
H 3.466 2.145 1.083
H 2.422 -1.183 0.603
C -1.748 0.003 -2.365
H -2.309 0.869 -2.725
C 2.648 1.193 2.843
C 0.593 -1.192 -0.495
H 0.876 -2.237 -0.641
H -1.101 -3.308 -0.376
C -0.929 -1.162 -0.262